Electron affinities of radicals (computed, isolated molecules, 298.15 K, ±0.6 kcal/mol)

| radical | anion | electron affinity (kcal/mol) |
| --- | --- | --- |
| C#Cc1cccc(C=CC[NH])c1 | C#Cc1cccc(C=CC[NH-])c1 | 29.2 |
| C#CCc1cccc(C=C[CH]C(C)=O)c1 | C#CCc1cccc(C=C[CH-]C(C)=O)c1 | 47.2 |
| C#Cc1cccc(C=C[CH]C(=O)O)c1 | C#Cc1cccc(C=C[CH-]C(=O)O)c1 | 49.6 |
| C#CCc1cccc(C=CCC([CH2])=O)c1 | C#CCc1cccc(C=CCC([CH2-])=O)c1 | 51.2 |
| C#Cc1cccc(C=CC([CH2])=O)c1 | C#Cc1cccc(C=CC([CH2-])=O)c1 | 51.8 |
| [C]#CCC=Cc1cccc(N(C)C)c1 | [C-]#CCC=Cc1cccc(N(C)C)c1 | 73.1 |
| [C]#Cc1cccc(C=CCN)c1 | [C-]#Cc1cccc(C=CCN)c1 | 75.0 |
| [C]#Cc1cccc(C=CP(C)C)c1 | [C-]#Cc1cccc(C=CP(C)C)c1 | 76.4 |
| [C]#Cc1cccc(C=CCC(=O)O)c1 | [C-]#Cc1cccc(C=CCC(=O)O)c1 | 76.8 |
| [C]#Cc1cccc(C=CCF)c1 | [C-]#Cc1cccc(C=CCF)c1 | 77.1 |
| [C]#CCc1cccc(C=CC(F)(F)F)c1 | [C-]#CCc1cccc(C=CC(F)(F)F)c1 | 77.3 |
| [C]#CCc1cccc(C=CCC(C)=O)c1 | [C-]#CCc1cccc(C=CCC(C)=O)c1 | 79.7 |
| [C]#Cc1cccc(C=CC(F)F)c1 | [C-]#Cc1cccc(C=CC(F)F)c1 | 80.0 |
| [C]#Cc1cccc(C=CC(C)=O)c1 | [C-]#Cc1cccc(C=CC(C)=O)c1 | 80.5 |
| C#Cc1cccc(C=CCC([O])=O)c1 | C#Cc1cccc(C=CCC(=O)[O-])c1 | 85.1 |